Geometry and vibrations, computed (isolated molecules, Å, at the energy minimum)

**O=C[C@@H](/C=C\c1ccccc1)c1ccc(Cl)cc1, C16H13ClO**

Harmonic vibrations (cm^-1): 14, 32, 39, 47, 85, 86, 137, 153, 193, 220, 265, 288, 339, 379, 393, 413, 416, 458, 477, 524, 552, 620, 628, 647, 672, 713, 723, 733, 752, 785, 809, 837, 842, 843, 865, 928, 942, 964, 983, 993, 998, 1008, 1018, 1029, 1035, 1050, 1099, 1104, 1122, 1124, 1173, 1198, 1200, 1204, 1220, 1246, 1258, 1300, 1314, 1329, 1343, 1358, 1409, 1433, 1449, 1481, 1528, 1532, 1620, 1623, 1642, 1650, 1695, 1778, 2931, 3044, 3151, 3172, 3174, 3181, 3182, 3189, 3191, 3199, 3207, 3210, 3215
Zero-point energy: 152.1 kcal/mol
Entropy at 298.15 K (vibrations below 60 cm^-1 counted as 60): 535.5 J/(mol K)
Rotational constants (GHz): 0.587, 0.202, 0.164

31
O=C[C@@H](/C=C\c1ccccc1)c1ccc(Cl)cc1 C16H13ClO
C -0.789 -1.914 -0.938
H -0.596 4.101 0.735
H 1.726 -1.826 1.448
C -2.276 -0.410 -2.119
H 0.204 2.212 -0.654
C 0.332 2.181 0.421
H 0.059 -3.225 0.572
H -2.129 -3.409 -3.683
C 0.038 3.195 2.569
C 1.100 -1.434 0.657
H -1.256 0.083 -0.299
H 1.568 0.202 2.871
H -3.193 -1.183 -3.901
C -1.929 -2.638 -2.952
C -0.122 3.245 1.193
C 0.645 2.104 3.181
H 3.299 1.058 -0.370
Cl -0.523 4.512 3.542
C 1.463 -0.068 0.158
H -0.614 -3.874 -1.793
C -1.416 -0.671 -1.058
C -1.076 -2.900 -1.888
C 2.974 0.108 0.091
C -2.527 -1.388 -3.074
O 3.777 -0.678 0.523
C 1.092 1.050 2.396
H -2.759 0.555 -2.192
H 0.765 2.087 4.253
C 0.936 1.073 1.010
C 0.141 -2.226 0.160
H 1.087 0.077 -0.859

**O=C[C@@H](/C=C/c1ccccc1)c1ccccc1, C16H14O**

Harmonic vibrations (cm^-1): 21, 32, 46, 59, 68, 86, 144, 191, 226, 230, 284, 338, 404, 410, 411, 420, 494, 542, 586, 624, 627, 645, 695, 710, 714, 764, 776, 779, 849, 853, 859, 862, 926, 931, 957, 988, 990, 994, 1006, 1009, 1016, 1018, 1023, 1049, 1051, 1083, 1101, 1104, 1172, 1174, 1201, 1201, 1208, 1230, 1264, 1299, 1310, 1333, 1344, 1348, 1365, 1368, 1416, 1483, 1488, 1533, 1533, 1626, 1633, 1651, 1653, 1706, 1776, 2931, 2985, 3151, 3172, 3172, 3173, 3174, 3182, 3189, 3190, 3198, 3198, 3208, 3210
Zero-point energy: 157.9 kcal/mol
Entropy at 298.15 K (vibrations below 60 cm^-1 counted as 60): 517.0 J/(mol K)
Rotational constants (GHz): 0.780, 0.252, 0.208

31
O=C[C@@H](/C=C/c1ccccc1)c1ccccc1 C16H14O
C -3.961 -0.310 -0.757
H 5.150 -0.364 1.319
H 1.712 -0.014 -1.635
C -1.950 1.598 -0.582
C 2.578 -1.650 3.104
H -0.333 -0.440 0.598
H 3.309 0.203 -0.203
H 4.696 -1.547 3.446
H -2.599 -1.400 -2.010
H 0.521 -1.599 2.499
C 0.649 -0.382 0.140
C 1.781 -0.684 1.026
C -2.755 -0.503 -1.425
H -5.098 0.991 0.515
H -0.554 -0.589 -2.758
H -4.740 -1.057 -0.828
C -3.154 1.795 0.082
H -3.305 2.691 0.666
H -0.968 1.709 -3.620
O 0.878 2.088 -2.919
C 3.884 -1.309 2.774
C -0.143 1.447 -2.934
C -1.740 0.446 -1.342
C 0.743 -0.062 -1.154
C -0.422 0.242 -2.051
C 1.537 -1.335 2.238
C 4.139 -0.647 1.575
H 2.369 -2.157 4.035
H -1.162 2.337 -0.504
C -4.162 0.839 -0.003
C 3.099 -0.335 0.711

**O=C[C@@H](/C=C\c1ccccc1)c1ccccc1, C16H14O**

Harmonic vibrations (cm^-1): 15, 35, 40, 56, 89, 109, 164, 178, 212, 262, 308, 368, 402, 408, 414, 478, 502, 534, 607, 625, 627, 646, 710, 712, 722, 736, 770, 781, 809, 838, 858, 864, 922, 934, 942, 989, 993, 999, 1008, 1008, 1018, 1019, 1028, 1050, 1050, 1095, 1101, 1114, 1173, 1174, 1200, 1201, 1204, 1220, 1248, 1259, 1302, 1329, 1335, 1358, 1365, 1409, 1443, 1481, 1489, 1530, 1533, 1624, 1632, 1649, 1650, 1695, 1778, 2930, 3042, 3150, 3168, 3175, 3181, 3182, 3184, 3190, 3192, 3198, 3200, 3208, 3209
Zero-point energy: 158.2 kcal/mol
Entropy at 298.15 K (vibrations below 60 cm^-1 counted as 60): 508.9 J/(mol K)
Rotational constants (GHz): 0.725, 0.308, 0.245

31
O=C[C@@H](/C=C\c1ccccc1)c1ccccc1 C16H14O
C 3.694 0.590 0.724
C 1.494 -0.934 1.452
H -1.343 2.354 -1.843
H 4.855 -1.179 1.098
H -4.595 -1.052 -2.671
H 0.633 -1.532 1.727
H -0.799 0.203 1.172
C -1.626 -2.163 -1.482
C -1.125 1.572 -1.124
H 4.549 1.188 0.442
H 2.298 2.191 0.429
H -0.046 1.141 3.321
C -0.394 1.908 -0.053
C -2.913 -2.211 -2.005
C 3.867 -0.740 1.095
H -0.015 -0.913 -0.825
H -3.534 1.116 -2.170
H -3.375 -3.162 -2.227
O -0.305 2.970 2.526
C -1.030 -0.940 -1.195
C -3.598 -1.025 -2.254
C 1.312 0.395 1.074
H -0.052 2.932 0.031
C -0.073 1.019 1.109
C -3.000 0.196 -1.972
H -1.077 -3.078 -1.309
C -0.161 1.778 2.425
C 2.764 -1.501 1.460
H 2.888 -2.536 1.749
C 2.425 1.156 0.717
C -1.716 0.257 -1.420

**O=C[C@@H](/C=C\c1ccco1)C(F)(F)F, C9H7F3O2**

Harmonic vibrations (cm^-1): 33, 55, 77, 92, 104, 149, 188, 208, 248, 282, 373, 404, 458, 504, 556, 567, 582, 608, 658, 706, 739, 759, 780, 852, 882, 901, 903, 947, 989, 1001, 1050, 1079, 1089, 1118, 1161, 1174, 1218, 1230, 1248, 1263, 1285, 1296, 1375, 1408, 1420, 1455, 1530, 1615, 1690, 1777, 2974, 3098, 3176, 3196, 3259, 3269, 3292
Zero-point energy: 92.0 kcal/mol
Entropy at 298.15 K (vibrations below 60 cm^-1 counted as 60): 469.7 J/(mol K)
Rotational constants (GHz): 1.355, 0.373, 0.340

21
O=C[C@@H](/C=C\c1ccco1)C(F)(F)F C9H7F3O2
F 1.608 3.369 -0.569
H 1.333 2.235 1.798
C -0.885 -3.090 0.354
O 1.741 0.275 2.004
C 1.823 2.098 -0.940
C -1.435 0.501 -0.220
F 1.535 2.006 -2.237
C 1.004 1.129 -0.115
O -2.374 -1.653 -0.478
H -0.425 -4.010 0.665
C -1.298 -0.927 -0.042
H -2.453 0.835 -0.367
C -2.099 -2.956 -0.234
C -0.359 -1.769 0.486
F 3.131 1.861 -0.797
H 0.565 -1.484 0.956
C -0.462 1.423 -0.250
H -2.856 -3.658 -0.531
C 1.407 1.231 1.351
H -0.741 2.461 -0.374
H 1.240 0.123 -0.461